Relaxed molecules, computed positions (Å). Atoms in the order of the SMILES, hydrogens last

20
C5H11N3O
C -2.551 -1.765 -0.400
C -1.957 -0.439 -0.805
O -2.540 0.327 -1.553
N -0.743 -0.159 -0.258
C -0.051 1.032 -0.584
N 1.290 0.908 -1.179
C 1.129 1.480 0.175
C 1.749 0.691 1.301
N 1.726 -0.744 1.017
H -2.757 -2.339 -1.301
H -1.900 -2.339 0.255
H -3.498 -1.581 0.100
H -0.237 -0.837 0.294
H -0.717 1.773 -1.001
H 1.439 1.634 -1.868
H 1.250 2.551 0.279
H 2.762 1.076 1.464
H 1.181 0.877 2.215
H 2.241 -1.247 1.727
H 2.186 -0.902 0.128

Bonds of each atom but hydrogen, with their lengths:
C1: C2 1.508, H10 1.088, H11 1.087, H12 1.087
C2: C1 1.508, O3 1.219, N4 1.361
O3: C2 1.219
N4: C2 1.361, C5 1.415, H13 1.010
C5: N4 1.415, N6 1.472, C7 1.473, H14 1.080
N6: C5 1.472, C7 1.479, H15 1.012
C7: C5 1.473, N6 1.479, C8 1.508, H16 1.083
C8: C7 1.508, N9 1.463, H17 1.096, H18 1.092
N9: C8 1.463, H19 1.011, H20 1.013

Double bond: C2=O3

SMILES: CC(=O)N[C@@H]1N[C@@H]1CN


21
C9H10ClN
N -2.247 0.504 1.835
C -1.251 1.517 1.494
C -0.104 0.923 0.714
C 1.182 1.443 0.860
C 2.235 0.927 0.117
C 2.013 -0.116 -0.773
C 0.734 -0.656 -0.929
C 0.554 -1.756 -1.882
C -0.594 -2.391 -2.119
Cl -0.709 -3.673 -3.267
C -0.318 -0.122 -0.177
H -3.046 0.936 2.280
H -1.860 -0.153 2.499
H -0.842 2.044 2.362
H -1.749 2.266 0.874
H 1.357 2.250 1.560
H 3.230 1.332 0.234
H 2.834 -0.522 -1.349
H 1.433 -2.068 -2.432
H -1.530 -2.170 -1.632
H -1.321 -0.513 -0.267

Bonds of each atom but hydrogen, with their lengths:
N1: C2 1.461, H12 1.011, H13 1.011
C2: N1 1.461, C3 1.509, H14 1.095, H15 1.092
C3: C2 1.509, C4 1.395, C11 1.390
C4: C3 1.395, C5 1.388, H16 1.083
C5: C4 1.388, C6 1.389, H17 1.081
C6: C5 1.389, C7 1.397, H18 1.082
C7: C6 1.397, C8 1.466, C11 1.399
C8: C7 1.466, C9 1.333, H19 1.083
C9: C8 1.333, Cl10 1.725, H20 1.078
Cl10: C9 1.725
C11: C3 1.390, C7 1.399, H21 1.080

Double bond: C8=C9
Aromatic bonds: C3:C4, C3:C11, C4:C5, C5:C6, C6:C7, C7:C11

SMILES: NCc1cccc(/C=C/Cl)c1